**Conformers, calculated (gas phase, atoms numbered as in the SMILES, hydrogens last, machine-learned potential, ±0.4 kJ/mol)**

CC(=O)Nc1c[nH]c(OCS(=O)(=O)NC(C)C)n1:

| conformer | shape | relative energy (kJ/mol) |
| --- | --- | --- |
| 1 | C1-C2-N4-C5 -178°; C2-N4-C5-C6 -2°; N7-C8-O9-C10 -54°; C8-O9-C10-S11 100°; O9-C10-S11-O12 168°; hydrogen bond N7-H···O13 1.97 Å | 0.00 |
| 2 | C1-C2-N4-C5 179°; C2-N4-C5-C6 0°; N7-C8-O9-C10 179°; C8-O9-C10-S11 169°; O9-C10-S11-O12 -173° | 2.63 |
| 3 | C1-C2-N4-C5 -177°; C2-N4-C5-C6 -1°; N7-C8-O9-C10 178°; C8-O9-C10-S11 177°; O9-C10-S11-O12 56° | 2.66 |
| 4 | C1-C2-N4-C5 178°; C2-N4-C5-C6 1°; N7-C8-O9-C10 -178°; C8-O9-C10-S11 -173°; O9-C10-S11-O12 178° | 4.27 |
| 5 | C1-C2-N4-C5 -178°; C2-N4-C5-C6 -1°; N7-C8-O9-C10 179°; C8-O9-C10-S11 -173°; O9-C10-S11-O12 -71° | 8.31 |

FC(F)(F)O/C=C/OC[SiH3]:

| conformer | shape | relative energy (kJ/mol) |
| --- | --- | --- |
| 1 | F1-C2-O5-C6 180°; C2-O5-C6-C7 -180°; C6-C7-O8-C9 0°; C7-O8-C9-Si10 -180° | 0.00 |
| 2 | F1-C2-O5-C6 64°; C2-O5-C6-C7 -119°; C6-C7-O8-C9 159°; C7-O8-C9-Si10 175° | 5.03 |
| 3 | F1-C2-O5-C6 -60°; C2-O5-C6-C7 178°; C6-C7-O8-C9 0°; C7-O8-C9-Si10 -81° | 6.69 |
| 4 | F1-C2-O5-C6 -61°; C2-O5-C6-C7 0°; C6-C7-O8-C9 0°; C7-O8-C9-Si10 -180° | 7.49 |
| 5 | F1-C2-O5-C6 -64°; C2-O5-C6-C7 120°; C6-C7-O8-C9 -156°; C7-O8-C9-Si10 76° | 8.50 |

F[C@H](C[SiH3])c1ccccc1:

| conformer | shape | relative energy (kJ/mol) |
| --- | --- | --- |
| 1 | F1-C2-C3-Si4 179°; F1-C2-C5-C6 -136° | 0.00 |
| 2 | F1-C2-C3-Si4 53°; F1-C2-C5-C6 34° | 3.15 |

CC(=O)CC[C@H](O)[C@H](O)CN:

| conformer | shape | relative energy (kJ/mol) |
| --- | --- | --- |
| 1 | C1-C2-C4-C5 166°; C2-C4-C5-C6 74°; C4-C5-C6-O7 -82°; C5-C6-O7-H20 33°; C5-C6-C8-O9 -66°; hydrogen bond O7-H···O3 1.83 Å; hydrogen bond O9-H···N11 2.19 Å | 0.00 |
| 2 | C1-C2-C4-C5 -166°; C2-C4-C5-C6 -86°; C4-C5-C6-O7 48°; C5-C6-O7-H20 29°; C5-C6-C8-O9 -63°; hydrogen bond O7-H···O3 1.93 Å; hydrogen bond O9-H···N11 2.19 Å | 2.36 |
| 3 | C1-C2-C4-C5 -94°; C2-C4-C5-C6 -51°; C4-C5-C6-O7 -47°; C5-C6-O7-H20 76°; C5-C6-C8-O9 -54°; hydrogen bond O7-H···O3 2.06 Å; hydrogen bond O9-H···N11 2.14 Å | 3.51 |
| 4 | C1-C2-C4-C5 171°; C2-C4-C5-C6 68°; C4-C5-C6-O7 -92°; C5-C6-O7-H20 44°; C5-C6-C8-O9 57°; hydrogen bond O7-H···O3 1.86 Å | 9.78 |
| 5 | C1-C2-C4-C5 -172°; C2-C4-C5-C6 -178°; C4-C5-C6-O7 -53°; C5-C6-O7-H20 -166°; C5-C6-C8-O9 -55°; hydrogen bond O7-H···N11 1.92 Å | 9.91 |

CC(=O)CC[C@H](O)[C@@H](O)CN:

| conformer | shape | relative energy (kJ/mol) |
| --- | --- | --- |
| 1 | C1-C2-C4-C5 175°; C2-C4-C5-C6 -72°; C4-C5-C6-O7 -73°; C5-C6-O7-H20 -167°; C5-C6-C8-O9 173°; hydrogen bond O7-H···O9 2.17 Å; hydrogen bond O9-H···N11 2.21 Å | 0.00 |
| 2 | C1-C2-C4-C5 -171°; C2-C4-C5-C6 89°; C4-C5-C6-O7 57°; C5-C6-O7-H20 -169°; C5-C6-C8-O9 170°; hydrogen bond O7-H···O9 2.10 Å; hydrogen bond O9-H···N11 2.15 Å | 6.19 |
| 3 | C1-C2-C4-C5 166°; C2-C4-C5-C6 -73°; C4-C5-C6-O7 -62°; C5-C6-O7-H20 -168°; C5-C6-C8-O9 170°; hydrogen bond O7-H···O9 2.13 Å; hydrogen bond O9-H···N11 2.10 Å | 6.41 |
| 4 | C1-C2-C4-C5 175°; C2-C4-C5-C6 172°; C4-C5-C6-O7 -174°; C5-C6-O7-H20 -176°; C5-C6-C8-O9 69°; hydrogen bond O7-H···N11 1.96 Å; hydrogen bond O9-H···O7 2.14 Å | 12.35 |
| 5 | C1-C2-C4-C5 174°; C2-C4-C5-C6 -175°; C4-C5-C6-O7 61°; C5-C6-O7-H20 -172°; C5-C6-C8-O9 178°; hydrogen bond O7-H···O9 2.19 Å; hydrogen bond O9-H···N11 2.13 Å | 13.67 |

N[C@H](Cc1ccc(Cl)cc1)[C@H]1CO1:

| conformer | shape | relative energy (kJ/mol) |
| --- | --- | --- |
| 1 | H14-N1-C2-C3 -62°; N1-C2-C3-C4 63°; C2-C3-C4-C5 -99°; N1-C2-C11-C12 -143° | 0.00 |
| 2 | H14-N1-C2-C3 63°; N1-C2-C3-C4 60°; C2-C3-C4-C5 -101°; N1-C2-C11-C12 -25° | 0.81 |
| 3 | H14-N1-C2-C3 -62°; N1-C2-C3-C4 177°; C2-C3-C4-C5 -77°; N1-C2-C11-C12 -145° | 1.14 |
| 4 | H14-N1-C2-C3 62°; N1-C2-C3-C4 176°; C2-C3-C4-C5 -78°; N1-C2-C11-C12 -22° | 1.98 |
| 5 | H14-N1-C2-C3 -178°; N1-C2-C3-C4 -63°; C2-C3-C4-C5 -92°; N1-C2-C11-C12 -141° | 2.91 |